A relaxed molecule, calculated positions (bohr). Atoms in no particular order

H1: at (5.667, -2.686, 3.199)
H2: at (0.712, -2.114, -4.373)
O3: at (-2.136, 2.430, -4.722)
C4: at (-2.970, 5.027, -1.069)
C5: at (1.142, -3.338, -0.655)
C6: at (3.642, -2.274, 3.182)
H7: at (-4.829, 5.127, -0.200)
C8: at (3.264, 0.505, 2.577)
C9: at (-2.722, 2.619, -2.533)
H10: at (-1.571, 5.035, 0.439)
H11: at (-2.679, 6.619, -2.324)
O12: at (0.769, 1.360, 3.036)
H13: at (4.471, 1.633, 3.801)
C14: at (-0.178, -2.484, -2.570)
H15: at (-3.867, -3.140, -1.007)
C16: at (2.376, -4.062, 1.358)
O17: at (-3.225, 0.596, -1.051)
H18: at (2.531, -6.070, 1.744)
C19: at (-2.925, -1.829, -2.271)
H20: at (2.942, -2.648, 5.086)
H21: at (3.819, 0.876, 0.619)
H22: at (-0.354, 0.598, 1.825)
H23: at (-3.876, -1.781, -4.091)

SMILES: CC(=O)OCC=C=CCCO